Calculated geometry (isolated molecules, Å, at the energy minimum)

C=C(C)[C@](C)(O)C#N, C6H9NO:

Rotational constants (GHz): 2.802, 1.824, 1.421

17
C6H9NO
H -2.051 1.024 1.452
H 2.016 0.897 0.231
C 1.416 0.894 -0.676
H 0.882 1.836 -0.765
C 1.158 -1.530 -0.643
H -1.721 1.422 -0.242
C -1.269 1.123 0.703
C -0.522 -0.170 0.557
N 1.740 -2.529 -0.663
C -0.686 -1.192 1.398
H -1.378 -1.114 2.225
H 2.066 0.777 -1.539
H -0.137 -2.117 1.292
H -0.602 1.927 1.016
O -0.333 -0.148 -1.850
H -0.989 -0.851 -1.854
C 0.411 -0.249 -0.641

CC[C@H]1CCC[C@H](CO)O1, C8H16O2:

Rotational constants (GHz): 1.544, 1.221, 0.783

26
C8H16O2
H 0.295 -0.514 -3.034
H 2.652 1.746 0.439
C 1.804 1.062 0.440
O -0.895 -2.025 -2.258
H -2.239 -1.552 2.404
C 1.749 0.276 -0.866
H 0.531 -1.339 -0.125
H -1.584 -1.431 -1.945
C 0.505 1.838 0.633
H 1.957 0.371 1.272
H 0.437 2.615 -0.132
H 2.629 -0.361 -0.975
C 0.494 -0.576 -0.912
H -1.911 -1.622 0.673
H -1.070 0.634 2.572
C -0.909 0.002 1.695
H -3.001 -0.396 1.312
O -0.670 0.227 -0.739
H 1.119 -1.960 -2.423
C -0.717 0.934 0.502
H -1.613 1.551 0.413
H 0.488 2.333 1.605
C 0.298 -1.268 -2.241
H 0.001 -0.565 1.892
H 1.730 0.967 -1.713
C -2.082 -0.948 1.511

COC(=O)NC(=O)c1nnon1, C4H4N4O4:

Rotational constants (GHz): 3.002, 0.460, 0.400

16
C4H4N4O4
O 0.849 1.461 0.589
N -2.580 1.509 -0.301
O -3.354 2.603 -0.234
O -0.025 -2.436 -0.676
N -1.398 3.243 0.404
H 2.614 -2.587 -0.870
N -2.553 3.677 0.219
H 3.405 -1.883 0.569
N -0.465 -0.262 -0.228
C -0.194 1.025 0.186
C 2.474 -2.246 0.151
C 0.375 -1.377 -0.270
H 2.066 -3.053 0.752
C -1.404 1.901 0.084
O 1.590 -1.114 0.177
H -1.399 -0.460 -0.553

COC(=O)[C@H]1CC[C@H](F)[C@]1(Sc1ccnnc1)[C@H](N)Cl, C12H15ClFN3O2S:

Rotational constants (GHz): 0.447, 0.219, 0.195

35
C12H15ClFN3O2S
C 0.265 3.735 -2.138
Cl 0.883 2.539 2.218
C -0.614 -0.609 1.422
H -0.978 -2.544 -2.075
H 1.800 1.616 0.287
H 1.684 -0.145 2.593
H -2.609 0.229 -0.899
O 0.122 2.793 -1.067
C 0.724 -1.962 -0.879
H -1.337 1.998 1.186
H 1.323 3.965 -2.184
H 2.503 -1.842 0.322
C -0.006 0.476 0.528
C 1.918 -3.872 -0.166
F -0.664 -0.094 2.723
C -2.029 -0.831 0.917
H -2.058 -1.708 0.271
C 1.802 -2.485 -0.190
O -2.076 2.736 -1.514
H -0.316 4.629 -1.930
H -0.077 3.294 -3.071
C -1.134 2.365 -0.865
H -2.670 -1.033 1.772
C -1.226 1.392 0.284
H -3.325 0.908 0.546
H -0.015 -1.513 1.477
S 0.432 -0.235 -1.126
N 2.106 0.174 1.730
C -0.123 -2.883 -1.505
N 0.049 -4.202 -1.458
H 2.730 -4.354 0.360
N 1.075 -4.705 -0.775
C -2.426 0.444 0.150
C 1.268 1.135 1.097
H 2.999 0.588 1.959